Heats of reaction (computed, isolated molecules, 298.15 K, ±0.9 kcal/mol)

| reaction | type | ΔH (kcal/mol) | ΔG (kcal/mol) |
| --- | --- | --- | --- |
| O=C(C=CCc1ccccc1)CC(F)(F)F + ClCl (chlorine) → O=C(C=CCc1cccc(Cl)c1)CC(F)(F)F + Cl (hydrogen chloride) | chlorination of the aromatic ring | -29.4 | -28.5 |
| O=C(C=CCc1ccccc1)CC(F)(F)F + O[N+](=O)[O-] (nitric acid) → O=C(C=CCc1ccccc1[N+](=O)[O-])CC(F)(F)F + O (water) | nitration of the aromatic ring with nitric acid | -27.7 | -25.7 |
| O=C(C=CCc1ccccc1)CC(F)(F)F + C (methane) → C=CCc1ccccc1 (allylbenzene) + CC(=O)CC(F)(F)F | exchange of groups with methane | 6.1 | 2.9 |
| O=C(C=CCc1ccccc1)CC(F)(F)F + Br (hydrogen bromide) → O=C(CC(F)(F)F)C(Br)CCc1ccccc1 | addition of hydrogen bromide to the C=C bond | -14.6 | -3.2 |
| O=C(C=CCc1ccccc1)CC(F)(F)F + O[N+](=O)[O-] (nitric acid) → O=C(C=CCc1ccc([N+](=O)[O-])cc1)CC(F)(F)F + O (water) | nitration of the aromatic ring with nitric acid | -30.1 | -28.4 |
| O=C(C=CCc1ccccc1)CC(F)(F)F + ClCl (chlorine) → O=C(C=CC(Cl)c1ccccc1)CC(F)(F)F + Cl (hydrogen chloride) | chlorination of a saturated carbon | -27.4 | -26.7 |
| O=C(C=CCc1ccccc1)CC(F)(F)F + O (water) → O=C(CC(F)(F)F)C(O)CCc1ccccc1 | addition of water to the C=C bond | -10.8 | 1.7 |
| O=C(C=CCc1ccccc1)CC(F)(F)F + C#N (hydrogen cyanide) → N#CC(O)(C=CCc1ccccc1)CC(F)(F)F | addition of hydrogen cyanide to the carbonyl group | -8.1 | 3.5 |
| COC(Cc1cccs1)=NCOC(F)(F)F + ClCl (chlorine) → COC(Cc1cc(Cl)cs1)=NCOC(F)(F)F + Cl (hydrogen chloride) | chlorination of the aromatic ring | -27.1 | -26.6 |
| COC(Cc1cccs1)=NCOC(F)(F)F + O[N+](=O)[O-] (nitric acid) → COC(Cc1ccc([N+](=O)[O-])s1)=NCOC(F)(F)F + O (water) | nitration of the aromatic ring with nitric acid | -26.2 | -24.6 |
| COC(Cc1cccs1)=NCOC(F)(F)F + ClCl (chlorine) → COC(=NCOC(F)(F)F)C(Cl)c1cccs1 + Cl (hydrogen chloride) | chlorination of a saturated carbon | -25.4 | -24.4 |
| COC(Cc1cccs1)=NCOC(F)(F)F + ClCl (chlorine) → COC(Cc1sccc1Cl)=NCOC(F)(F)F + Cl (hydrogen chloride) | chlorination of the aromatic ring | -28.1 | -27.5 |
| COC(Cc1cccs1)=NCOC(F)(F)F + [H][H] (hydrogen) → COC(Cc1cccs1)NCOC(F)(F)F | hydrogenation of the C=N bond | -17.9 | -9.4 |
| COC(Cc1cccs1)=NCOC(F)(F)F + O[N+](=O)[O-] (nitric acid) → COC(Cc1sccc1[N+](=O)[O-])=NCOC(F)(F)F + O (water) | nitration of the aromatic ring with nitric acid | -28.5 | -26.4 |
| COC(Cc1cccs1)=NCOC(F)(F)F + C (methane) → CCc1cccs1 (2-ethylthiophene) + COC=NCOC(F)(F)F | exchange of groups with methane | 5.7 | 2.1 |
| COC(Cc1cccs1)=NCOC(F)(F)F + C (methane) → COC(C)=NCOC(F)(F)F + Cc1cccs1 (2-methylthiophene) | exchange of groups with methane | 1.5 | -2.2 |